Bond lengths and angles, computed (isolated molecules, atoms numbered as in the SMILES, hydrogens last):

**C#Cc1ccccc1Oc1nc(C(=O)O)cc(C(=O)[C@@](S)(Cl)Br)n1**

bond: length (Å)
C1#C2: 1.207
C2-C3: 1.427
C3:C4: 1.398
C4:C5: 1.388
C5:C6: 1.391
C6:C7: 1.392
C7:C8: 1.382
C8-O9: 1.391
O9-C10: 1.341
C10:N11: 1.329
N11:C12: 1.331
C12-C13: 1.510
C13=O14: 1.198
C13-O15: 1.331
C12:C16: 1.387
C16:C17: 1.387
C17-C18: 1.512
C18=O19: 1.201
C18-C20: 1.543
C20-S21: 1.801
C20-Cl22: 1.758
C20-Br23: 1.960
C17:N24: 1.333
C8:C3: 1.397
N24:C10: 1.323
C1-H25: 1.062
C4-H26: 1.080
C5-H27: 1.080
C6-H28: 1.080
C7-H29: 1.080
O15-H30: 0.972
C16-H31: 1.078
S21-H32: 1.342

angle: value (degrees)
C1-C2-C3: 179.1
C2-C3-C4: 121.6
C2-C3-C8: 120.3
C4-C3-C8: 118.1
C3-C4-C5: 120.5
C4-C5-C6: 120.2
C5-C6-C7: 120.1
C6-C7-C8: 119.1
C7-C8-O9: 118.8
C7-C8-C3: 122.0
O9-C8-C3: 119.2
C8-O9-C10: 116.2
O9-C10-N11: 114.7
O9-C10-N24: 118.7

**C#Cc1ccccc1[P@@](C)CNc1n[nH]c2cnncc12**

bond: length (Å)
C1#C2: 1.207
C2-C3: 1.432
C3:C4: 1.398
C4:C5: 1.388
C5:C6: 1.389
C6:C7: 1.392
C7:C8: 1.397
C8-P9: 1.835
P9-C10: 1.834
P9-C11: 1.851
C11-N12: 1.453
N12-C13: 1.374
C13:N14: 1.320
N14:N15: 1.371
N15:C16: 1.347
C16:C17: 1.404
C17:N18: 1.319
N18:N19: 1.355
N19:C20: 1.322
C20:C21: 1.398
C8:C3: 1.412
C21:C13: 1.433
C21:C16: 1.393
C1-H22: 1.062
C4-H23: 1.081
C5-H24: 1.080
C6-H25: 1.081
C7-H26: 1.080
C10-H27: 1.089
C10-H28: 1.089
C10-H29: 1.090
C11-H30: 1.093
C11-H31: 1.091
N12-H32: 1.009
N15-H33: 1.001
C17-H34: 1.082
C20-H35: 1.083

angle: value (degrees)
C1-C2-C3: 179.4
C2-C3-C4: 118.9
C2-C3-C8: 120.7
C4-C3-C8: 120.4
C3-C4-C5: 120.5
C4-C5-C6: 119.6
C5-C6-C7: 120.1
C6-C7-C8: 121.4
C7-C8-P9: 123.2
C7-C8-C3: 118.0
P9-C8-C3: 118.8
C8-P9-C10: 101.7
C8-P9-C11: 98.5
C10-P9-C11: 99.0

**C#Cc1ccccc1[Si](C)(C)C**

bond: length (Å)
C1#C2: 1.208
C2-C3: 1.434
C3:C4: 1.399
C4:C5: 1.387
C5:C6: 1.389
C6:C7: 1.391
C7:C8: 1.399
C8-Si9: 1.886
Si9-C10: 1.866
Si9-C11: 1.870
Si9-C12: 1.866
C8:C3: 1.411
C1-H13: 1.062
C4-H14: 1.081
C5-H15: 1.081
C6-H16: 1.081
C7-H17: 1.082
C10-H18: 1.091
C10-H19: 1.089
C10-H20: 1.091
C11-H21: 1.091
C11-H22: 1.091
C11-H23: 1.091
C12-H24: 1.091
C12-H25: 1.091
C12-H26: 1.089

angle: value (degrees)
C1-C2-C3: 178.8
C2-C3-C4: 117.9
C2-C3-C8: 121.2
C4-C3-C8: 120.9
C3-C4-C5: 120.4
C4-C5-C6: 119.6
C5-C6-C7: 119.8
C6-C7-C8: 122.1
C7-C8-Si9: 119.9
C7-C8-C3: 117.1
Si9-C8-C3: 123.0
C8-Si9-C10: 110.1
C8-Si9-C11: 108.2
C8-Si9-C12: 110.0

**C#Cc1cccn1C(=O)N[C@@]12CCCCN[C@H]1CSCN2**

bond: length (Å)
C1#C2: 1.209
C2-C3: 1.414
C3:C4: 1.376
C4:C5: 1.418
C5:C6: 1.367
C6:N7: 1.378
N7-C8: 1.426
C8=O9: 1.217
C8-N10: 1.342
N10-C11: 1.481
C11-C12: 1.544
C12-C13: 1.528
C13-C14: 1.529
C14-C15: 1.519
C15-N16: 1.465
N16-C17: 1.463
C17-C18: 1.524
C18-S19: 1.803
S19-C20: 1.801
C20-N21: 1.452
N7:C3: 1.396
C17-C11: 1.540
N21-C11: 1.450
C1-H22: 1.062
C4-H23: 1.076
C5-H24: 1.075
C6-H25: 1.074
N10-H26: 1.010
C12-H27: 1.090
C12-H28: 1.091
C13-H29: 1.091
C13-H30: 1.092
C14-H31: 1.092
C14-H32: 1.093
C15-H33: 1.090
C15-H34: 1.100
N16-H35: 1.011
C17-H36: 1.093
C18-H37: 1.092
C18-H38: 1.091
C20-H39: 1.088
C20-H40: 1.094
N21-H41: 1.013

angle: value (degrees)
C1-C2-C3: 177.5
C2-C3-C4: 126.9
C2-C3-N7: 125.5
C4-C3-N7: 107.6
C3-C4-C5: 107.9
C4-C5-C6: 107.4
C5-C6-N7: 108.9
C6-N7-C8: 119.9
C6-N7-C3: 108.3
C8-N7-C3: 131.8
N7-C8-O9: 118.8
N7-C8-N10: 116.0
O9-C8-N10: 125.2
C8-N10-C11: 121.5

**C#Cc1cccnc1C(F)(F)[N+](=O)[O-]**

bond: length (Å)
C1#C2: 1.206
C2-C3: 1.426
C3:C4: 1.395
C4:C5: 1.385
C5:C6: 1.389
C6:N7: 1.334
N7:C8: 1.324
C8-C9: 1.512
C9-F10: 1.327
C9-F11: 1.325
C9-N12: 1.543
N12=O13: 1.211
N12-O14: 1.217
C8:C3: 1.402
C1-H15: 1.062
C4-H16: 1.080
C5-H17: 1.080
C6-H18: 1.081

angle: value (degrees)
C1-C2-C3: 178.4
C2-C3-C4: 121.1
C2-C3-C8: 121.9
C4-C3-C8: 117.0
C3-C4-C5: 119.1
C4-C5-C6: 118.8
C5-C6-N7: 123.2
C6-N7-C8: 117.6
N7-C8-C9: 115.6
N7-C8-C3: 124.3
C9-C8-C3: 120.1
C8-C9-F10: 111.9
C8-C9-F11: 112.6
C8-C9-N12: 111.4

**C#Cc1cccnc1Cc1nc(C=C)c2cc(Cl)ccc2n1**

bond: length (Å)
C1#C2: 1.207
C2-C3: 1.428
C3:C4: 1.393
C4:C5: 1.386
C5:C6: 1.387
C6:N7: 1.336
N7:C8: 1.333
C8-C9: 1.502
C9-C10: 1.506
C10:N11: 1.353
N11:C12: 1.318
C12-C13: 1.471
C13=C14: 1.336
C12:C15: 1.427
C15:C16: 1.416
C16:C17: 1.368
C17-Cl18: 1.730
C17:C19: 1.412
C19:C20: 1.368
C20:C21: 1.416
C21:N22: 1.358
C8:C3: 1.408
N22:C10: 1.314
C21:C15: 1.414
C1-H23: 1.062
C4-H24: 1.081
C5-H25: 1.080
C6-H26: 1.082
C9-H27: 1.090
C9-H28: 1.090
C13-H29: 1.080
C14-H30: 1.080
C14-H31: 1.081
C16-H32: 1.079
C19-H33: 1.080
C20-H34: 1.080

angle: value (degrees)
C1-C2-C3: 178.7
C2-C3-C4: 120.9
C2-C3-C8: 120.5
C4-C3-C8: 118.6
C3-C4-C5: 118.9
C4-C5-C6: 118.3
C5-C6-N7: 123.7
C6-N7-C8: 118.3
N7-C8-C9: 117.0
N7-C8-C3: 122.2
C9-C8-C3: 120.8
C8-C9-C10: 113.2
C9-C10-N11: 115.9
C9-C10-N22: 117.6